Computed conformers of C#C[C@]12CCC[C@H](C=C)[C@H]1SNC2 (isolated molecules, atoms numbered as in the SMILES, hydrogens last, ±0.1 kcal/mol)

| conformer | shape | relative energy (kcal/mol) |
| --- | --- | --- |
| 1 | C6-C7-C8-C9 124°; C2 on C3 equatorial; C13 on C3 axial; C8 on C7 equatorial; S11 on C10 equatorial | 0.00 |
| 2 | C6-C7-C8-C9 -124°; C2 on C3 equatorial; C13 on C3 axial; C8 on C7 equatorial; S11 on C10 equatorial | 0.38 |
| 3 | C6-C7-C8-C9 -5°; C2 on C3 equatorial; C13 on C3 axial; C8 on C7 equatorial; S11 on C10 equatorial | 0.41 |
| 4 | C6-C7-C8-C9 1° | 1.76 |
| 5 | C6-C7-C8-C9 125° | 1.89 |